# Calculated geometry of C=C[C@H](OC/C=C/OC(F)(F)F)C(F)(F)F, C8H8F6O2 (isolated molecules, Å, at the energy minimum)

24
C8H8F6O2
C -1.2041 -1.9254 -0.6586
C 0.1174 -2.0659 -0.5873
C 0.9572 -1.3265 0.4101
O 1.9864 -0.5791 -0.1986
C 1.5162 0.5242 -0.9657
C 0.8264 1.5473 -0.1234
C -0.4465 1.8528 -0.3325
O -1.0706 2.8171 0.4393
C -2.4027 2.9221 0.2613
F -2.7173 3.2575 -0.9907
F -3.0338 1.7752 0.5251
F -2.8517 3.8514 1.0757
C 1.6631 -2.2824 1.3589
F 2.4571 -3.1362 0.7117
F 0.7629 -3.0001 2.0383
F 2.4077 -1.6256 2.2463
H -1.7895 -2.4699 -1.3849
H -1.7353 -1.2701 0.0199
H 0.6503 -2.7192 -1.2672
H 0.3198 -0.6922 1.0347
H 0.8496 0.1814 -1.7618
H 2.4126 0.9380 -1.4217
H 1.3790 2.0266 0.6741
H -1.0544 1.3991 -1.1031

Rotational constants (GHz): 1.010, 0.211, 0.206